One bond to hydrogen stretched or pressed: calculated positions (Å) and forces (kcal/mol/Å, ±0.2); atoms in the order of the SMILES, hydrogens last

molecule	bond	relaxed length (Å)	length (Å)	force on H, away from its neighbour (kcal/mol/Å)	energy above the relaxed shape (kcal/mol)
FC[C@H]1C[C@H]1/C=C/[C@@H]1CO1	C6–H17	1.085	1.193	-62.3	3.7

FC[C@H]1C[C@H]1/C=C/[C@@H]1CO1:

{"atoms": ["F", "C", "C", "C", "C", "C", "C", "C", "C", "O", "H", "H", "H", "H", "H", "H", "H", "H", "H", "H", "H"],
 "positions": [[-0.744, 1.15, -2.729], [0.326, 1.459, -1.892], [1.316, 0.347, -1.899], [2.138, 0.115, -0.658], [1.079, -0.875, -1.037], [-0.174, -1.022, -0.26], [-0.355, -0.631, 1.003], [-1.639, -0.778, 1.705], [-2.023, 0.136, 2.782], [-1.558, -1.177, 3.084], [0.764, 2.385, -2.26], [-0.078, 1.619, -0.893], [1.798, 0.17, -2.85], [3.172, -0.169, -0.779], [1.942, 0.762, 0.185], [1.432, -1.795, -1.482], [-1.086, -1.528, -0.84], [0.454, -0.19, 1.574], [-2.432, -1.27, 1.152], [-3.071, 0.312, 2.984], [-1.344, 0.935, 3.058]],
 "forces": [[0.2, 0.3, 0.0], [-0.5, -0.8, 0.1], [0.6, -0.4, -0.5], [-0.2, 1.1, 0.4], [-2.9, -1.4, -1.0], [-42.2, -24.2, -27.7], [-3.1, -1.7, -2.2], [0.1, -0.3, 0.3], [-0.2, 0.6, 0.5], [0.0, 0.0, -0.1], [0.3, 0.4, -0.1], [0.0, 0.1, 0.1], [-0.3, 0.1, 0.6], [-0.3, -0.2, 0.1], [0.2, -0.2, -0.4], [0.1, -0.1, -0.1], [47.4, 26.6, 30.4], [0.5, 0.0, -0.4], [0.2, 0.1, -0.2], [0.1, -0.1, 0.0], [0.0, -0.1, 0.1]]}